Computed bonds broken and formed (isolated molecules, 298.15 K, bond dissociation enthalpies in kJ/mol, machine-learned potential, ±2 kJ/mol)

O=C(Br)CCc1ccccc1 + hydrogen chloride (Cl) -> O=C(Br)C(Cl)Cc1ccccc1 + hydrogen ([H][H]); broken C-H in O=C(Br)CCc1ccccc1 389, Cl-H in hydrogen chloride (Cl) 431; formed C-Cl in O=C(Br)C(Cl)Cc1ccccc1 306, H-H in hydrogen ([H][H]) 435; ΔH 820 - 741 = 79 kJ/mol

O=C(Br)COc1ccccc1 + ammonia (N) -> NOc1ccccc1 + CC(=O)Br; broken O-C in O=C(Br)COc1ccccc1 249, N-H in ammonia (N) 449; formed O-N in NOc1ccccc1 149, C-H in CC(=O)Br 410; ΔH 698 - 559 = 139 kJ/mol